# Isomers, calculated (isolated molecules, 298.15 K)

## C9H11N4O2P (±0.7 kcal/mol)

| isomer | relative enthalpy (kcal/mol) |
| --- | --- |
| CP(C)c1noc(NC(=O)c2ccc[nH]2)n1 | 0.0 |
| CP(C)n1cnc(C(=O)Nc2cnoc2)c1 | 1.1 |
| CP(C)c1cc(COc2nnco2)ncn1 | 16.4 |

## C13H17N5 (±0.3 kcal/mol)

| isomer | relative enthalpy (kcal/mol) |
| --- | --- |
| CN/C(=N\c1cnccn1)[C@H]1CCC[C@H](C#N)C1 | 0.0 |
| CN/C(=N\c1cnccn1)[C@H]1CCC[C@@H](C#N)C1 | 1.3 |
| CN/C(=N/c1cnccn1)[C@H]1CCC[C@H](C#N)C1 | 2.7 |
| CN/C(=N/c1cnccn1)[C@H]1CCC[C@@H](C#N)C1 | 3.1 |

## C12H12O4 (±0.3 kcal/mol)

| isomer | relative enthalpy (kcal/mol) |
| --- | --- |
| COC(=O)[C@H]1C[C@H](c2ccccc2)C(=O)O1 | 0.0 |
| COC(=O)[C@H]1C[C@@H](c2ccccc2)C(=O)O1 | 0.5 |

## C7H11F4NO (±0.2 kcal/mol)

| isomer | relative enthalpy (kcal/mol) |
| --- | --- |
| C[C@H](OC(F)(F)F)[C@]1(F)CCCN1 | 0.0 |
| C[C@H](OC(F)(F)F)[C@@]1(F)CCCN1 | 0.2 |

## C4H9NO (±0.16 kcal/mol)

| isomer | relative enthalpy (kcal/mol) |
| --- | --- |
| C/C(N)=C/CO | 0.0 |
| C/C(N)=C\CO | 2.6 |

## C10H13NO3 (±0.6 kcal/mol)

| isomer | relative enthalpy (kcal/mol) |
| --- | --- |
| O=C(NCCO)OCc1ccccc1 | 0.0 |
| O=C(NCCO)c1cccc(CO)c1 | 5.5 |
| COCNc1cccc(OC(C)=O)c1 | 16.4 |

## C15H18O (±0.3 kcal/mol)

| isomer | relative enthalpy (kcal/mol) |
| --- | --- |
| CC(=O)C/C=C/c1cccc(C2CCC2)c1 | 0.0 |
| CC(=O)C/C=C\c1cccc(C2CCC2)c1 | 0.3 |

## C16H12 (±0.3 kcal/mol)

| isomer | relative enthalpy (kcal/mol) |
| --- | --- |
| C#C/C=C/c1cccc(-c2ccccc2)c1 | 0.0 |
| C#C/C=C\c1cccc(-c2ccccc2)c1 | 0.4 |